A distorted molecule, computed positions (Å) and forces (kJ/mol/Å, ±0.9). Atoms in the order of the SMILES, hydrogens last

## CC#C/C=N/OC(=O)COC(C)=O

Energy above the relaxed shape: 492.0 kJ/mol

22
positions, forces
C -1.922 -0.331 5.385 -264.5 364.9 -536.5
C -1.627 -0.676 3.862 -134.4 0.7 330.8
C -1.586 -1.176 2.749 -179.9 514.1 1019.6
C -1.221 -1.686 1.709 325.7 -333.9 -1628.4
N -0.518 -0.930 0.643 -64.6 -26.4 404.5
O -0.392 -1.566 -0.586 -601.6 -542.4 574.2
C 0.325 -1.130 -1.456 526.0 622.1 -333.3
O 0.456 -1.581 -2.543 -11.9 -152.8 -145.9
C 1.022 0.243 -1.126 92.8 -486.2 699.5
O 1.835 0.632 -2.023 181.4 349.0 -618.5
C 1.123 1.334 -3.062 106.8 -151.3 3.5
C 2.012 1.704 -4.210 10.7 -380.0 56.5
O -0.062 1.443 -3.028 -20.2 35.3 28.4
H -1.317 -0.835 5.991 215.3 -200.7 237.6
H -3.017 -0.359 5.606 92.4 -74.6 -24.0
H -1.751 0.776 5.416 35.0 -91.1 36.2
H -1.839 -2.460 1.206 80.4 -30.9 62.9
H 1.819 0.077 -0.141 -258.1 14.5 -206.2
H 0.269 0.869 -0.806 -137.7 172.7 56.9
H 2.798 2.280 -3.864 199.8 51.5 59.9
H 1.487 2.305 -4.838 -167.1 136.3 -191.6
H 2.309 0.699 -4.751 -26.9 209.6 114.1